# Reaction enthalpies from bond strengths, calculated (gas phase, 298.15 K, bond dissociation enthalpies in kcal/mol, from a machine-learned potential, ±0.5 kcal/mol)

CC(=O)C(C)(C)CC(N)=O + N → NC(N)=O + CC(=O)C(C)(C)C; broken C-C in CC(=O)C(C)(C)CC(N)=O 89.2, N-H in N 107.2; formed C-N in NC(N)=O 96.9, C-H in CC(=O)C(C)(C)C 101.5; ΔH 196.4 - 198.4 = -2.0 kcal/mol

NCCC(C=O)C=O + Cl → O=CC(C=O)CCl + CN; broken C-C in NCCC(C=O)C=O 83.7, Cl-H in Cl 103.0; formed C-Cl in O=CC(C=O)CCl 83.2, C-H in CN 92.7; ΔH 186.7 - 175.9 = 10.8 kcal/mol

Fc1ccc(C2CN2F)cc1 + [H][H] → F + FN1CC1c1ccccc1; broken F-C in Fc1ccc(C2CN2F)cc1 126.6, H-H in [H][H] 104.1; formed F-H in F 136.3, C-H in FN1CC1c1ccccc1 112.9; ΔH 230.7 - 249.2 = -18.5 kcal/mol

CC(=O)CC1CCC=CC1C=O + CCl → CC=O + CC(=O)CC1CCC=CC1Cl; broken C-C in CC(=O)CC1CCC=CC1C=O 67.9, C-Cl in CCl 83.6; formed C-C in CC=O 84.4, C-Cl in CC(=O)CC1CCC=CC1Cl 71.6; ΔH 151.5 - 156.0 = -4.5 kcal/mol